# Conformers (calculated, gas phase, atoms numbered as in the SMILES, hydrogens last, ±0.4 kJ/mol)

## OCC[C@H]1[C@H]2CC[C@@H]2C[C@@H](Oc2nnno2)C[C@@H]1O

| conformer | shape | ΔE (kJ/mol) |
| --- | --- | --- |
| 1 | H20-O1-C2-C3 75°; O1-C2-C3-C4 -57°; C2-C3-C4-C5 -175°; C9-C10-O11-C12 -161°; C10-O11-C12-N13 -173°; hydrogen bond O1-H···O19 2.04 Å | 0.0 |
| 2 | H20-O1-C2-C3 -179°; O1-C2-C3-C4 60°; C2-C3-C4-C5 -86°; C9-C10-O11-C12 -156°; C10-O11-C12-N13 3° | 1.7 |
| 3 | H20-O1-C2-C3 63°; O1-C2-C3-C4 -177°; C2-C3-C4-C5 -179°; C9-C10-O11-C12 -159°; C10-O11-C12-N13 0° | 2.3 |
| 4 | H20-O1-C2-C3 -176°; O1-C2-C3-C4 67°; C2-C3-C4-C5 91°; C9-C10-O11-C12 -155°; C10-O11-C12-N13 2° | 4.3 |
| 5 | H20-O1-C2-C3 64°; O1-C2-C3-C4 -179°; C2-C3-C4-C5 91°; C9-C10-O11-C12 -155°; C10-O11-C12-N13 2° | 8.0 |

## OCC[C@H]1[C@H](O)CCCCN1CS[C@H]1NCCO1

| conformer | shape | ΔE (kJ/mol) |
| --- | --- | --- |
| 1 | H19-O1-C2-C3 -177°; O1-C2-C3-C4 79°; C2-C3-C4-C5 -57°; C4-C5-O6-H26 77°; C10-N11-C12-S13 -81°; hydrogen bond O6-H···O1 2.02 Å | 0.0 |
| 2 | H19-O1-C2-C3 179°; O1-C2-C3-C4 78°; C2-C3-C4-C5 -49°; C4-C5-O6-H26 81°; C10-N11-C12-S13 -68°; hydrogen bond O6-H···O1 2.09 Å; hydrogen bond N15-H···N11 2.23 Å | 8.7 |
| 3 | H19-O1-C2-C3 -29°; O1-C2-C3-C4 -52°; C2-C3-C4-C5 97°; C4-C5-O6-H26 -170°; C10-N11-C12-S13 -71°; hydrogen bond O1-H···O6 1.91 Å | 11.7 |
| 4 | H19-O1-C2-C3 33°; O1-C2-C3-C4 -76°; C2-C3-C4-C5 92°; C4-C5-O6-H26 74°; C10-N11-C12-S13 -70°; hydrogen bond O1-H···O6 1.88 Å | 14.7 |
| 5 | H19-O1-C2-C3 45°; O1-C2-C3-C4 -62°; C2-C3-C4-C5 -61°; C4-C5-O6-H26 -75°; C10-N11-C12-S13 -71°; hydrogen bond O1-H···N11 2.05 Å | 17.4 |

## OCC[C@H]1[C@@H](O)CCCCN1CS[C@H]1NCCO1

| conformer | shape | ΔE (kJ/mol) |
| --- | --- | --- |
| 1 | H19-O1-C2-C3 57°; O1-C2-C3-C4 -177°; C2-C3-C4-C5 162°; C4-C5-O6-H26 -72°; C10-N11-C12-S13 -159°; hydrogen bond N15-H···N11 2.15 Å | 0.0 |
| 2 | H19-O1-C2-C3 -39°; O1-C2-C3-C4 70°; C2-C3-C4-C5 170°; C4-C5-O6-H26 78°; C10-N11-C12-S13 159°; hydrogen bond O1-H···N11 1.94 Å | 0.8 |
| 3 | H19-O1-C2-C3 67°; O1-C2-C3-C4 169°; C2-C3-C4-C5 56°; C4-C5-O6-H26 73°; C10-N11-C12-S13 68°; hydrogen bond N15-H···N11 2.17 Å | 5.8 |
| 4 | H19-O1-C2-C3 37°; O1-C2-C3-C4 -58°; C2-C3-C4-C5 -64°; C4-C5-O6-H26 79°; C10-N11-C12-S13 -74°; hydrogen bond O1-H···N11 1.98 Å | 7.1 |
| 5 | H19-O1-C2-C3 -5°; O1-C2-C3-C4 -36°; C2-C3-C4-C5 -61°; C4-C5-O6-H26 -7°; C10-N11-C12-S13 63°; hydrogen bond O1-H···N11 1.85 Å; hydrogen bond O6-H···O1 1.87 Å | 12.0 |

## OCC[C@H]1[C@H](OC(F)(F)F)CC[C@@H]1SCc1nccnn1

| conformer | shape | ΔE (kJ/mol) |
| --- | --- | --- |
| 1 | H22-O1-C2-C3 -79°; O1-C2-C3-C4 54°; C2-C3-C4-C5 59°; C4-C5-O6-C7 157°; C5-O6-C7-F8 -64°; hydrogen bond O1-H···O6 2.26 Å | 0.0 |
| 2 | H22-O1-C2-C3 -94°; O1-C2-C3-C4 57°; C2-C3-C4-C5 154°; C4-C5-O6-C7 87°; C5-O6-C7-F8 63°; hydrogen bond O1-H···N17 1.95 Å | 6.6 |
| 3 | H22-O1-C2-C3 171°; O1-C2-C3-C4 -69°; C2-C3-C4-C5 75°; C4-C5-O6-C7 150°; C5-O6-C7-F8 55° | 7.8 |
| 4 | H22-O1-C2-C3 -88°; O1-C2-C3-C4 78°; C2-C3-C4-C5 170°; C4-C5-O6-C7 93°; C5-O6-C7-F8 -178° | 8.0 |
| 5 | H22-O1-C2-C3 86°; O1-C2-C3-C4 -55°; C2-C3-C4-C5 -178°; C4-C5-O6-C7 148°; C5-O6-C7-F8 176° | 14.2 |

## OCC[C@H]1[C@@H](OC(F)(F)F)CC[C@@H]1SCc1nccnn1

| conformer | shape | ΔE (kJ/mol) |
| --- | --- | --- |
| 1 | H22-O1-C2-C3 -44°; O1-C2-C3-C4 -65°; C2-C3-C4-C5 -76°; C4-C5-O6-C7 -144°; C5-O6-C7-F8 -176° | 0.0 |
| 2 | H22-O1-C2-C3 -175°; O1-C2-C3-C4 -59°; C2-C3-C4-C5 83°; C4-C5-O6-C7 -151°; C5-O6-C7-F8 -177° | 0.3 |
| 3 | H22-O1-C2-C3 -59°; O1-C2-C3-C4 178°; C2-C3-C4-C5 65°; C4-C5-O6-C7 -148°; C5-O6-C7-F8 64° | 2.2 |
| 4 | H22-O1-C2-C3 -164°; O1-C2-C3-C4 78°; C2-C3-C4-C5 180°; C4-C5-O6-C7 -97°; C5-O6-C7-F8 -66° | 2.9 |
| 5 | H22-O1-C2-C3 -59°; O1-C2-C3-C4 -177°; C2-C3-C4-C5 174°; C4-C5-O6-C7 -145°; C5-O6-C7-F8 63° | 4.2 |

## OCC[C@H]1[C@H](OC[C@H]2CCCNC2)OC[C@H]2CCCC[C@@H]21

| conformer | shape | ΔE (kJ/mol) |
| --- | --- | --- |
| 1 | H22-O1-C2-C3 166°; O1-C2-C3-C4 171°; C2-C3-C4-C5 77°; C4-C5-O6-C7 -68°; C5-O6-C7-C8 -167°; C3 on C4 equatorial; O6 on C5 equatorial; C17 on C16 equatorial; C20 on C21 equatorial; C7 on C8 axial; C15 on C16 equatorial; C4 on C21 equatorial | 0.0 |
| 2 | H22-O1-C2-C3 -71°; O1-C2-C3-C4 65°; C2-C3-C4-C5 -64°; C4-C5-O6-C7 178°; C5-O6-C7-C8 -63°; hydrogen bond O1-H···O14 1.95 Å | 1.4 |
| 3 | H22-O1-C2-C3 60°; O1-C2-C3-C4 -179°; C2-C3-C4-C5 76°; C4-C5-O6-C7 172°; C5-O6-C7-C8 -177° | 1.5 |
| 4 | H22-O1-C2-C3 66°; O1-C2-C3-C4 -68°; C2-C3-C4-C5 70°; C4-C5-O6-C7 177°; C5-O6-C7-C8 -174°; hydrogen bond O1-H···O6 1.88 Å | 9.1 |